A relaxed molecule, calculated positions (Å). Atoms in no particular order

atom x y z
H1 2.890 -1.476 -0.764
O2 1.571 -0.554 0.448
H3 0.090 -2.612 0.693
H4 -2.114 0.480 -0.520
C5 0.305 0.040 0.520
H6 0.146 0.189 1.593
O7 -0.702 -0.815 0.021
C8 2.030 -0.821 -0.868
H9 -1.651 -2.570 0.336
H10 -1.026 -1.803 1.814
H11 -1.106 3.072 -0.325
H12 2.341 0.092 -1.378
H13 1.000 1.999 0.131
H14 0.306 1.205 -1.289
H15 -1.343 2.083 1.113
C16 -0.820 -2.019 0.764
C17 0.188 1.359 -0.216
H18 1.264 -1.321 -1.460
O19 -2.221 1.429 -0.648
C20 -1.148 2.045 0.034

Bonds of each atom but hydrogen, with their lengths:
O2: C5 1.400, C8 1.419
C5: O2 1.400, H6 1.095, O7 1.412, C17 1.515
O7: C5 1.412, C16 1.420
C8: H1 1.086, O2 1.419, H12 1.091, H18 1.090
C16: H3 1.088, O7 1.420, H9 1.085, H10 1.092
C17: C5 1.515, H13 1.091, H14 1.090, C20 1.522
O19: H4 0.964, C20 1.413
C20: H11 1.089, H15 1.097, C17 1.522, O19 1.413

SMILES: COC(CCO)OC

Atoms in the order of the SMILES: C16, O7, C5, C17, C20, O19, O2, C8